Tautomeric equilibria (computed, gas phase, 298.15 K, ±2 kJ/mol):

tautomer A: tautomer B, ΔH (A to B) (kJ/mol), ΔG (A to B) (kJ/mol)
CC(=O)ON1CC(N(C)C)CC1=O: C=C(O)ON1CC(N(C)C)CC1=O, 88.9, 93.3
CC(=O)ON1CC(N(C)C)CC1=O: C=C(O)ON1CC(N(C)C)C=C1O, 181.4, 183.4
CC(=O)ON1CC(N(C)C)CC1=O: CC(=O)ON1CC(N(C)C)C=C1O, 72.6, 74.7